**Computed proton affinities (gas phase, 298.15 K, from a machine-learned potential, ±0.5 kcal/mol)**

CC(C)COCS:

| ion formed | atom | proton affinity (kcal/mol) |
| --- | --- | --- |
| CC(C)C[OH+]CS | O | 194.7 |
| CC(C)COC[SH2+] | S | 190.0 |

ONc1ncn[nH]1:

| ion formed | atom | proton affinity (kcal/mol) |
| --- | --- | --- |
| ONc1[nH]nc[nH+]1 | N | 215.8 |
| ONc1nc[nH+][nH]1 | N | 210.4 |
| O[NH2+]c1ncn[nH]1 | N | 186.8 |

COC(=O)CC#N:

| ion formed | atom | proton affinity (kcal/mol) |
| --- | --- | --- |
| COC(=O)CC#[NH+] | N | 188.0 |
| COC(=[OH+])CC#N | O | 186.8 |
| C[OH+]C(=O)CC#N | O | 167.6 |

C=C(C)C(=O)OC:

| ion formed | atom | proton affinity (kcal/mol) |
| --- | --- | --- |
| C=C(C)C(=[OH+])OC | O | 200.4 |
| C=C(C)C(=O)[OH+]C | O | 179.3 |

OCCOCCCl:

| ion formed | atom | proton affinity (kcal/mol) |
| --- | --- | --- |
| OCC[OH+]CCCl | O | 200.1 |
| [OH2+]CCOCCCl | O | 197.6 |

NCNC(=O)C(N)F:

| ion formed | atom | proton affinity (kcal/mol) |
| --- | --- | --- |
| NC(F)C(=O)NC[NH3+] | N | 217.7 |
| NCNC(=[OH+])C(N)F | O | 214.6 |
| NCNC(=O)C([NH3+])F | N | 210.4 |

CNc1ccccn1:

| ion formed | atom | proton affinity (kcal/mol) |
| --- | --- | --- |
| CNc1cccc[nH+]1 | N | 230.9 |
| C[NH2+]c1ccccn1 | N | 215.8 |

Nc1ccc(CO)cn1:

| ion formed | atom | proton affinity (kcal/mol) |
| --- | --- | --- |
| Nc1ccc(CO)c[nH+]1 | N | 229.7 |
| [NH3+]c1ccc(CO)cn1 | N | 210.4 |

N#CN1C=CNC=C1:

| ion formed | atom | proton affinity (kcal/mol) |
| --- | --- | --- |
| [NH+]#CN1C=CNC=C1 | N | 209.6 |
| N#CN1C=C[NH2+]C=C1 | N | 201.4 |
| N#C[NH+]1C=CNC=C1 | N | 189.9 |

C=CC(=O)OCN(C)C:

| ion formed | atom | proton affinity (kcal/mol) |
| --- | --- | --- |
| C=CC(=O)OC[NH+](C)C | N | 226.0 |

CS(=O)Cc1cccs1:

| ion formed | atom | proton affinity (kcal/mol) |
| --- | --- | --- |
| CS(=[OH+])Cc1cccs1 | O | 214.0 |